## Reaction energies (calculated, isolated molecules, 298.15 K, from a machine-learned potential, ±0.7 kcal/mol)

{"reaction": "C1CC2NCSC2N1 + hydrogen peroxide (OO) → O=S1CNC2CCNC21 + water (O)", "delta_h_kcal_per_mol": -49.5, "delta_g_kcal_per_mol": -48.6, "log10_k": 35.6}
{"reaction": "C1CC2NCSC2N1 + chlorine (ClCl) → ClC1NC2CCNC2S1 + hydrogen chloride (Cl)", "delta_h_kcal_per_mol": -28.7, "delta_g_kcal_per_mol": -28.1, "log10_k": 20.6}
{"reaction": "CCCC(O)CCC(F)(F)F + methane (C) → CCC(F)(F)F + CCCC(C)O", "delta_h_kcal_per_mol": 2.8, "delta_g_kcal_per_mol": 0.5, "log10_k": -0.4}
{"reaction": "CCCC(O)CCC(F)(F)F + chlorine (ClCl) → CC(Cl)CC(O)CCC(F)(F)F + hydrogen chloride (Cl)", "delta_h_kcal_per_mol": -32.5, "delta_g_kcal_per_mol": -31.3, "log10_k": 23.0}
{"reaction": "CC(=O)CNc1cccc(C(N)=O)c1 + water (O) → CC(=O)CNc1cccc(C(=O)O)c1 + ammonia (N)", "delta_h_kcal_per_mol": 0.2, "delta_g_kcal_per_mol": 0.3, "log10_k": -0.2}
{"reaction": "CC(=O)CNc1cccc(C(N)=O)c1 + hydrogen ([H][H]) → CC(O)CNc1cccc(C(N)=O)c1", "delta_h_kcal_per_mol": -13.2, "delta_g_kcal_per_mol": -3.9, "log10_k": 2.9}
{"reaction": "CS(=O)(=O)C(N)C(=O)OCBr + water (O) → CS(=O)(=O)C(N)C(=O)O + OCBr", "delta_h_kcal_per_mol": 0.1, "delta_g_kcal_per_mol": -1.5, "log10_k": 1.1}
{"reaction": "CS(=O)(=O)C(N)C(=O)OCBr + hydrogen chloride (Cl) → CS(=O)(=O)C(N)C(=O)OCCl + hydrogen bromide (Br)", "delta_h_kcal_per_mol": 1.2, "delta_g_kcal_per_mol": 0.9, "log10_k": -0.7}